## Computed torsional energies (gas phase, the rest relaxed at each angle, atoms numbered as in the SMILES, hydrogens last, from a machine-learned potential, ±0.004 eV)

### F[C@@H](Cl)c1ccncc1

F1-C2-C4-C5 angle (degrees)  relative energy (eV)
0                            0.004
60                           0.049
120                          0.012
180                          0.004
240                          0.049
300                          0.013

### C=CC(=C)C(C)(C)C

C1-C2-C3-C4 angle (degrees)  relative energy (eV)
0                            0.046
60                           0.022
120                          0.149
180                          0.035
240                          0.149
300                          0.022